## Reaction energies (calculated, isolated molecules, 298.15 K, machine-learned potential, ±3 kJ/mol)

reaction: type; heat of reaction (kJ/mol); ΔG (kJ/mol)
CC1CCCC(C)N1 + ClCl (chlorine) -> CC1CCC(Cl)C(C)N1 + Cl (hydrogen chloride): chlorination of a saturated carbon; -133.8; -131.5
CC1CCCC(C)N1 + ClCl (chlorine) -> CC1CCCC(CCl)N1 + Cl (hydrogen chloride): chlorination of a saturated carbon; -123.5; -121.5
CC1CCCC(C=O)N1 + [H][H] (hydrogen) -> CC1CCCC(CO)N1: hydrogenation of the C=O bond; -79.9; -42.1
CC1CCCC(C=O)N1 + NO (hydroxylamine) -> CC1CCCC(C=NO)N1 + O (water): oxime formation; -55.1; -50.3
CC1CCCC(C=O)N1 + C#N (hydrogen cyanide) -> CC1CCCC(C(O)C#N)N1: addition of hydrogen cyanide to the carbonyl group; -69.7; -22.2
CC1CCCC(C=O)N1 + ClCl (chlorine) -> CC1CCCC(Cl)(C=O)N1 + Cl (hydrogen chloride): chlorination of a saturated carbon; -153.5; -150.8
CC1CCCC(CO)N1 + ClCl (chlorine) -> OCC1CCCC(CCl)N1 + Cl (hydrogen chloride): chlorination of a saturated carbon; -119.7; -119.4
CC1CCCC(CO)N1 -> CC1CCCC(C=O)N1 + [H][H] (hydrogen): loss of hydrogen from the alcohol; 79.9; 42.1
CC1CCCC(CO)N1 -> C=C1CCCC(C)N1 + O (water): loss of water; 21.2; -27.1
CC1CCCC(CO)N1 + ClCl (chlorine) -> CC1CCCC(Cl)(CO)N1 + Cl (hydrogen chloride): chlorination of a saturated carbon; -145.7; -142.3